Bonds broken and formed (calculated, gas phase, 298.15 K, bond dissociation enthalpies in kJ/mol, from a machine-learned potential, ±3 kJ/mol):

C#Cc1cc(C(=O)OC)nc(SC)n1 + N (ammonia) -> CN (methylamine) + C#Cc1cc(C(=O)O)nc(SC)n1; broken C-O in C#Cc1cc(C(=O)OC)nc(SC)n1 371.2, N-H in N (ammonia) 448.6; formed C-N in CN (methylamine) 352.4, O-H in C#Cc1cc(C(=O)O)nc(SC)n1 473.5; ΔH 819.8 - 825.9 = -6.1 kJ/mol

C#Cc1cc(C=C)nc(N(C)C)n1 + ClCl (chlorine) -> C#CCl (chloroacetylene) + C=Cc1cc(Cl)nc(N(C)C)n1; broken C-C in C#Cc1cc(C=C)nc(N(C)C)n1 550.9, Cl-Cl in ClCl (chlorine) 242.0; formed C-Cl in C#CCl (chloroacetylene) 458.6, C-Cl in C=Cc1cc(Cl)nc(N(C)C)n1 387.0; ΔH 792.9 - 845.6 = -52.7 kJ/mol